Computed conformers (isolated molecules, atoms numbered as in the SMILES, hydrogens last, machine-learned potential, ±0.4 kJ/mol):

**C[C@@H]1[C@H](CN(C)c2ccno2)[C@@H](CO)[C@@H](N)[C@@H]2[C@@H](CO)CC[C@@H]12**

{"conformer": "1", "shape": "C2-C3-C4-N5 89°; C3-C4-N5-C6 -142°; C4-N5-C7-C8 -11°; C3-C12-C13-O14 -166°; C12-C13-O14-H39 -51°; C1 on C2 equatorial; C4 on C3 axial; C13 on C12 axial; N16 on C15 equatorial; C18 on C17 equatorial; C22 on C23 equatorial; hydrogen bond O14-H···N16 1.94 Å; hydrogen bond N16-H···O20 1.95 Å", "relative_energy_kj_per_mol": 0.0}
{"conformer": "2", "shape": "C2-C3-C4-N5 85°; C3-C4-N5-C6 77°; C4-N5-C7-C8 18°; C3-C12-C13-O14 -62°; C12-C13-O14-H39 180°; C1 on C2 equatorial; C4 on C3 axial; C13 on C12 axial; N16 on C15 equatorial; C18 on C17 equatorial; C22 on C23 equatorial; hydrogen bond O20-H···N16 1.88 Å", "relative_energy_kj_per_mol": 4.1}
{"conformer": "3", "shape": "C2-C3-C4-N5 169°; C3-C4-N5-C6 -89°; C4-N5-C7-C8 160°; C3-C12-C13-O14 -61°; C12-C13-O14-H39 -69°; C1 on C2 equatorial; C4 on C3 axial; C13 on C12 axial; N16 on C15 equatorial; C18 on C17 equatorial; C22 on C23 equatorial; hydrogen bond N16-H···O20 2.00 Å", "relative_energy_kj_per_mol": 6.8}
{"conformer": "4", "shape": "C2-C3-C4-N5 172°; C3-C4-N5-C6 121°; C4-N5-C7-C8 -162°; C3-C12-C13-O14 89°; C12-C13-O14-H39 70°; C1 on C2 equatorial; C4 on C3 axial; C13 on C12 axial; N16 on C15 equatorial; C18 on C17 equatorial; C22 on C23 equatorial; hydrogen bond O14-H···N16 2.26 Å", "relative_energy_kj_per_mol": 16.3}
{"conformer": "5", "shape": "C2-C3-C4-N5 86°; C3-C4-N5-C6 -143°; C4-N5-C7-C8 -15°; C3-C12-C13-O14 -68°; C12-C13-O14-H39 -84°; C1 on C2 equatorial; C4 on C3 axial; C13 on C12 axial; N16 on C15 equatorial; C18 on C17 equatorial; C22 on C23 equatorial", "relative_energy_kj_per_mol": 21.1}

**C1N[C@@H]2CCS[C@@H]2O1**

{"conformer": "1", "shape": "differs in other angles", "relative_energy_kj_per_mol": 0.0}
{"conformer": "2", "shape": "differs in other angles", "relative_energy_kj_per_mol": 1.8}

**C1N[C@@H]2CCS[C@H]2O1**

{"conformer": "1", "shape": "differs in other angles", "relative_energy_kj_per_mol": 0.0}
{"conformer": "2", "shape": "differs in other angles", "relative_energy_kj_per_mol": 8.5}

**CC(=O)N(C(C)=O)[C@@H]1[C@@H](Cl)C[C@@H](OCOC(F)(F)F)C[C@H]1NO**

{"conformer": "1", "shape": "C1-C2-N4-C5 -160°; C2-N4-C5-C6 13°; C2-N4-C8-C9 -123°; C11-C12-O13-C14 -88°; C12-O13-C14-O15 -70°; N4 on C8 equatorial; Cl10 on C9 equatorial; O13 on C12 equatorial; N22 on C21 equatorial", "relative_energy_kj_per_mol": 0.0}
{"conformer": "2", "shape": "C1-C2-N4-C5 10°; C2-N4-C5-C6 39°; C2-N4-C8-C9 -145°; C11-C12-O13-C14 -84°; C12-O13-C14-O15 -69°; N4 on C8 equatorial; Cl10 on C9 equatorial; O13 on C12 equatorial; N22 on C21 equatorial; hydrogen bond O23-H···O3 1.96 Å", "relative_energy_kj_per_mol": 4.4}
{"conformer": "3", "shape": "C1-C2-N4-C5 40°; C2-N4-C5-C6 9°; C2-N4-C8-C9 45°; C11-C12-O13-C14 -104°; C12-O13-C14-O15 71°; N4 on C8 equatorial; Cl10 on C9 equatorial; O13 on C12 equatorial; N22 on C21 equatorial; hydrogen bond O23-H···O7 1.96 Å", "relative_energy_kj_per_mol": 10.1}
{"conformer": "4", "shape": "C1-C2-N4-C5 12°; C2-N4-C5-C6 -163°; C2-N4-C8-C9 61°; C11-C12-O13-C14 -142°; C12-O13-C14-O15 -75°; N4 on C8 equatorial; Cl10 on C9 equatorial; O13 on C12 equatorial; N22 on C21 equatorial", "relative_energy_kj_per_mol": 11.2}
{"conformer": "5", "shape": "C1-C2-N4-C5 18°; C2-N4-C5-C6 -168°; C2-N4-C8-C9 57°; C11-C12-O13-C14 -85°; C12-O13-C14-O15 -69°; N4 on C8 equatorial; Cl10 on C9 equatorial; O13 on C12 equatorial; N22 on C21 equatorial", "relative_energy_kj_per_mol": 14.8}

**CC(=O)N(C(C)=O)[C@@H]1[C@@H](NO)C[C@@H](OCOC(F)(F)F)C[C@@H]1Cl**

{"conformer": "1", "shape": "C1-C2-N4-C5 117°; C2-N4-C5-C6 6°; C2-N4-C8-C9 71°; C8-C9-N10-O11 72°; C9-N10-O11-H33 -96°; N4 on C8 equatorial; N10 on C9 equatorial; O14 on C13 equatorial; Cl23 on C22 axial; hydrogen bond O11-H···O7 1.96 Å", "relative_energy_kj_per_mol": 0.0}
{"conformer": "2", "shape": "C1-C2-N4-C5 -36°; C2-N4-C5-C6 -23°; C2-N4-C8-C9 42°; C8-C9-N10-O11 -177°; C9-N10-O11-H33 -124°; N4 on C8 equatorial; N10 on C9 equatorial; O14 on C13 equatorial; Cl23 on C22 axial; hydrogen bond N10-H···O3 2.21 Å", "relative_energy_kj_per_mol": 0.8}
{"conformer": "3", "shape": "C1-C2-N4-C5 -11°; C2-N4-C5-C6 163°; C2-N4-C8-C9 68°; C8-C9-N10-O11 -49°; C9-N10-O11-H33 -122°; hydrogen bond N10-H···O14 2.26 Å", "relative_energy_kj_per_mol": 5.0}
{"conformer": "4", "shape": "C1-C2-N4-C5 -146°; C2-N4-C5-C6 19°; C2-N4-C8-C9 10°; C8-C9-N10-O11 62°; C9-N10-O11-H33 -125°; N4 on C8 equatorial; N10 on C9 equatorial; O14 on C13 equatorial; Cl23 on C22 axial", "relative_energy_kj_per_mol": 7.0}
{"conformer": "5", "shape": "C1-C2-N4-C5 -21°; C2-N4-C5-C6 -35°; C2-N4-C8-C9 -135°; C8-C9-N10-O11 73°; C9-N10-O11-H33 -128°; N4 on C8 equatorial; N10 on C9 equatorial; O14 on C13 equatorial; Cl23 on C22 axial", "relative_energy_kj_per_mol": 7.2}

**O=C(O)[C@@H](CC(F)(F)F)c1ccncc1**

{"conformer": "1", "shape": "O1-C2-O3-H16 -1°; O1-C2-C4-C5 -37°; C2-C4-C5-C6 -78°; C4-C5-C6-F7 -65°; C2-C4-C10-C11 -57°", "relative_energy_kj_per_mol": 0.0}
{"conformer": "2", "shape": "O1-C2-O3-H16 -2°; O1-C2-C4-C5 -22°; C2-C4-C5-C6 -169°; C4-C5-C6-F7 56°; C2-C4-C10-C11 122°", "relative_energy_kj_per_mol": 2.0}
{"conformer": "3", "shape": "O1-C2-O3-H16 0°; O1-C2-C4-C5 138°; C2-C4-C5-C6 -70°; C4-C5-C6-F7 59°; C2-C4-C10-C11 110°", "relative_energy_kj_per_mol": 5.7}
{"conformer": "4", "shape": "O1-C2-O3-H16 1°; O1-C2-C4-C5 -137°; C2-C4-C5-C6 67°; C4-C5-C6-F7 -165°; C2-C4-C10-C11 140°", "relative_energy_kj_per_mol": 14.9}